Electron affinities of radicals (calculated, gas phase, 298.15 K, machine-learned potential, ±0.02 eV)

radical: anion; electron affinity (eV)
C=CCCC[N]C(C)=O: C=CCCC[N-]C(C)=O; 2.746
[CH2]C(=O)NCCCC=C: C=CCCCNC([CH2-])=O; 1.552
N#CN1CCO[C](C=O)C1: N#CN1CCO[C-](C=O)C1; 2.075
[O]C(=O)CCCO: O=C([O-])CCCO; 3.848
O=C(O)[CH]CCO: O=C(O)[CH-]CCO; 2.133
[O]c1cccc2ccc(C=O)cc12: O=Cc1ccc2cccc([O-])c2c1; 2.770
COC[N]C(=O)NCCN: COC[N-]C(=O)NCCN; 2.703
COCNC(=O)[N]CCN: COCNC(=O)[N-]CCN; 2.823